Enthalpies of isomers, computed (isolated molecules, 298.15 K)

C10H14O3S (±1 kJ/mol)

| isomer | relative enthalpy (kJ/mol) |
| --- | --- |
| C=C[C@H](CC(C)=O)S/C=C\CC(=O)O | 0.0 |
| C=C[C@H](CC(C)=O)S/C=C/CC(=O)O | 5.2 |

C17H24N2S (±1.3 kJ/mol)

| isomer | relative enthalpy (kJ/mol) |
| --- | --- |
| C(=N/c1ccccc1)/[C@H]1CC[C@@H]2CNCC[C@@H]2CSC1 | 11.2 |
| C(=N\c1ccccc1)/[C@H]1CC[C@H]2CNCC[C@H]2CSC1 | 8.7 |
| C(=N/c1ccccc1)/[C@H]1CC[C@H]2CNCC[C@H]2CSC1 | 0.0 |
| C(=N/c1ccccc1)/[C@H]1CC[C@@H]2CNCC[C@H]2CSC1 | 20.9 |

C12H15NOS (±3 kJ/mol)

| isomer | relative enthalpy (kJ/mol) |
| --- | --- |
| C=C[C@H](S/C=C\N)c1ccc(OC)cc1 | 193.6 |
| O=C1C[C@H](S)CCN1Cc1ccccc1 | 0.0 |

C15H20O2 (±1.1 kJ/mol)

| isomer | relative enthalpy (kJ/mol) |
| --- | --- |
| C=C[C@H](O/C=C\c1ccc(OC)cc1)C(C)C | 0.0 |
| C=C[C@H](O/C=C/c1ccc(OC)cc1)C(C)C | 6.5 |